**Computed bond strengths of O=C(OCBr)C(O)Cl (gas phase, 298.15 K, some bonds left out, machine-learned potential, ±1.9 kJ/mol)**

| bond | radicals formed | bond dissociation enthalpy (kJ/mol) |
| --- | --- | --- |
| C-Br | [CH2]OC(=O)C(O)Cl + [Br] | 283.1 |
| C-Cl | O=C([CH]O)OCBr + [Cl] | 285.3 |
| C-H | O=C(OCBr)[C](O)Cl + [H] | 360.8 |
| C-C | O=[C]OCBr + O[CH]Cl | 367.6 |
| C-O | O=C([CH]Cl)OCBr + [OH] | 376.3 |
| C-O | O=[C]C(O)Cl + [O]CBr | 408.8 |
| C-H | O=C(O[CH]Br)C(O)Cl + [H] | 418.6 |
| O-H | [O]C(Cl)C(=O)OCBr + [H] | 469.1 |